Calculated conformers of O=C(N[C@@H]1CCS[C@@H]1OC(F)(F)F)c1cnon1 (isolated molecules, atoms numbered as in the SMILES, hydrogens last, from a machine-learned potential, ±0.4 kJ/mol)

conformer: shape, ΔE (kJ/mol)
1: O1-C2-N3-C4 7°; C2-N3-C4-C5 -163°; S7-C8-O9-C10 110°; C8-O9-C10-F11 -56°; O1-C2-C14-C15 1°, 0.0
2: O1-C2-N3-C4 -2°; C2-N3-C4-C5 -92°; S7-C8-O9-C10 94°; C8-O9-C10-F11 66°; O1-C2-C14-C15 -1°, 0.2
3: O1-C2-N3-C4 5°; C2-N3-C4-C5 -79°; S7-C8-O9-C10 149°; C8-O9-C10-F11 57°; O1-C2-C14-C15 -3°, 11.7
4: O1-C2-N3-C4 10°; C2-N3-C4-C5 -138°; S7-C8-O9-C10 90°; C8-O9-C10-F11 -175°; O1-C2-C14-C15 -2°, 13.7